Computed conformers of N#Cc1ccc([C@H](CO)CC(F)F)cc1 (gas phase, atoms numbered as in the SMILES, hydrogens last, machine-learned potential, ±0.1 kcal/mol):

conformer	shape	energy above the lowest (kcal/mol)
1	C5-C6-C7-C8 63°; C6-C7-C8-O9 -71°; C7-C8-O9-H21 177°; C6-C7-C10-C11 -61°; C7-C10-C11-F12 -178°	0.00
2	C5-C6-C7-C8 78°; C6-C7-C8-O9 -64°; C7-C8-O9-H21 77°; C6-C7-C10-C11 -59°; C7-C10-C11-F12 -178°	0.03
3	C5-C6-C7-C8 -117°; C6-C7-C8-O9 175°; C7-C8-O9-H21 -177°; C6-C7-C10-C11 -60°; C7-C10-C11-F12 -60°	0.31
4	C5-C6-C7-C8 49°; C6-C7-C8-O9 -76°; C7-C8-O9-H21 -87°; C6-C7-C10-C11 -174°; C7-C10-C11-F12 -71°	0.34
5	C5-C6-C7-C8 -116°; C6-C7-C8-O9 173°; C7-C8-O9-H21 80°; C6-C7-C10-C11 -59°; C7-C10-C11-F12 -178°	1.13